Conformers, calculated (gas phase, atoms numbered as in the SMILES, hydrogens last, from a machine-learned potential, ±0.4 kJ/mol):

O=C(O)CS[C@H]1CCCCN1

conformer	shape	energy above the lowest (kJ/mol)
1	O1-C2-O3-H12 174°; O1-C2-C4-S5 -132°; C2-C4-S5-C6 -81°; C4-S5-C6-C7 -50°; S5 on C6 equatorial; hydrogen bond O3-H···N11 1.76 Å	0.0
2	O1-C2-O3-H12 176°; O1-C2-C4-S5 -164°; C2-C4-S5-C6 88°; C4-S5-C6-C7 -58°; S5 on C6 equatorial	10.4
3	O1-C2-O3-H12 -2°; O1-C2-C4-S5 110°; C2-C4-S5-C6 -146°; C4-S5-C6-C7 -64°; S5 on C6 equatorial	14.0
4	O1-C2-O3-H12 2°; O1-C2-C4-S5 -87°; C2-C4-S5-C6 65°; C4-S5-C6-C7 49°; S5 on C6 equatorial	17.1
5	O1-C2-O3-H12 1°; O1-C2-C4-S5 -93°; C2-C4-S5-C6 -175°; C4-S5-C6-C7 174°; S5 on C6 equatorial	18.0

O=C(O)Cc1c[nH]nn1

conformer	shape	energy above the lowest (kJ/mol)
1	O1-C2-O3-H10 0°; O1-C2-C4-C5 2°; C2-C4-C5-C6 -4°	0.0
2	O1-C2-O3-H10 -176°; O1-C2-C4-C5 145°; C2-C4-C5-C6 -131°; hydrogen bond O3-H···N9 1.88 Å	4.3
3	O1-C2-O3-H10 -1°; O1-C2-C4-C5 132°; C2-C4-C5-C6 99°	9.3
4	O1-C2-O3-H10 180°; O1-C2-C4-C5 1°; C2-C4-C5-C6 1°	19.7

O=C(O)Cc1cc(O)c(S)nc1Oc1cccc(Br)c1

conformer	shape	energy above the lowest (kJ/mol)
1	O1-C2-O3-H21 0°; O1-C2-C4-C5 -10°; C2-C4-C5-C6 112°; C6-C7-O8-H25 -171°; C7-C9-S10-H26 -125°	0.0
2	O1-C2-O3-H21 0°; O1-C2-C4-C5 10°; C2-C4-C5-C6 -112°; C6-C7-O8-H25 173°; C7-C9-S10-H26 122°	0.5
3	O1-C2-O3-H21 1°; O1-C2-C4-C5 -152°; C2-C4-C5-C6 -124°; C6-C7-O8-H25 173°; C7-C9-S10-H26 121°	4.5
4	O1-C2-O3-H21 0°; O1-C2-C4-C5 -13°; C2-C4-C5-C6 112°; C6-C7-O8-H25 -2°; C7-C9-S10-H26 -1°	5.1
5	O1-C2-O3-H21 0°; O1-C2-C4-C5 7°; C2-C4-C5-C6 -111°; C6-C7-O8-H25 3°; C7-C9-S10-H26 1°	5.2

O=C(O)Cc1ccc(/N=N/c2c[nH]nn2)cc1

conformer	shape	energy above the lowest (kJ/mol)
1	O1-C2-O3-H18 -1°; O1-C2-C4-C5 89°; C2-C4-C5-C6 107°; C7-C8-N9-N10 0°; N9-N10-C11-C12 -1°	0.0
2	O1-C2-O3-H18 -2°; O1-C2-C4-C5 98°; C2-C4-C5-C6 85°; C7-C8-N9-N10 0°; N9-N10-C11-C12 0°	0.1
3	O1-C2-O3-H18 0°; O1-C2-C4-C5 -2°; C2-C4-C5-C6 77°; C7-C8-N9-N10 4°; N9-N10-C11-C12 3°	1.5
4	O1-C2-O3-H18 2°; O1-C2-C4-C5 -98°; C2-C4-C5-C6 -94°; C7-C8-N9-N10 -177°; N9-N10-C11-C12 -178°	7.3
5	O1-C2-O3-H18 2°; O1-C2-C4-C5 -97°; C2-C4-C5-C6 88°; C7-C8-N9-N10 -175°; N9-N10-C11-C12 -177°	7.7

O=C(O)Cc1cccc(CCCc2ccno2)c1

conformer	shape	energy above the lowest (kJ/mol)
1	O1-C2-O3-H19 -1°; O1-C2-C4-C5 93°; C2-C4-C5-C6 -75°; C8-C9-C10-C11 113°; C9-C10-C11-C12 -59°	0.0
2	O1-C2-O3-H19 1°; O1-C2-C4-C5 10°; C2-C4-C5-C6 110°; C8-C9-C10-C11 -85°; C9-C10-C11-C12 -65°	0.5
3	O1-C2-O3-H19 1°; O1-C2-C4-C5 -85°; C2-C4-C5-C6 -98°; C8-C9-C10-C11 119°; C9-C10-C11-C12 -59°	3.1
4	O1-C2-O3-H19 -1°; O1-C2-C4-C5 -9°; C2-C4-C5-C6 -108°; C8-C9-C10-C11 -75°; C9-C10-C11-C12 -62°	3.5

O=C(O)Cc1cnncn1

conformer	shape	energy above the lowest (kJ/mol)
1	O1-C2-O3-H11 0°; O1-C2-C4-C5 14°; C2-C4-C5-C6 -60°	0.0
2	O1-C2-O3-H11 0°; O1-C2-C4-C5 135°; C2-C4-C5-C6 82°	3.8
3	O1-C2-O3-H11 175°; O1-C2-C4-C5 -142°; C2-C4-C5-C6 133°; hydrogen bond O3-H···N10 1.86 Å	4.3
4	O1-C2-O3-H11 -178°; O1-C2-C4-C5 14°; C2-C4-C5-C6 -61°	21.9